# Bonds broken and formed (calculated, gas phase, 298.15 K, bond dissociation enthalpies in kcal/mol, ±0.6 kcal/mol)

O=C(O)CCC(=O)OC[N+](=O)[O-] + C (methane) -> CCCC(=O)O + O=COC[N+](=O)[O-]; broken C-C in O=C(O)CCC(=O)OC[N+](=O)[O-] 98.7, C-H in C (methane) 104.7; formed C-C in CCCC(=O)O 89.8, C-H in O=COC[N+](=O)[O-] 101.7; ΔH 203.4 - 191.5 = 11.9 kcal/mol